Computed acidities (isolated molecules, 298.15 K, ±0.02 eV)

N#CCN=CCO:

ion formed: atom; deprotonation enthalpy (eV)
- N#C[CH-]N=CCO: C; 15.163
- N#CCN=CC[O-]: O; 15.524

COc1cccc(S(=O)(=O)NCCN)c1:

- COc1cccc(S(=O)(=O)[N-]CCN)c1: N; 14.773